Electron affinities of radicals (calculated, isolated molecules, 298.15 K, ±0.02 eV)

radical: anion | electron affinity (eV)
[NH]Cc1ccc(N)nc1: [NH-]Cc1ccc(N)nc1 | 1.057
[NH]Cc1ccc(S)cn1: [NH-]Cc1ccc(S)cn1 | 1.211
[NH]Cc1ccc(O)nc1: [NH-]Cc1ccc(O)nc1 | 1.258
[NH]c1ccc(CN)cn1: [NH-]c1ccc(CN)cn1 | 2.066
[NH]c1ccc(-c2ccccc2)nc1: [NH-]c1ccc(-c2ccccc2)nc1 | 2.096
[NH]c1ccc(-c2ccccc2)cn1: [NH-]c1ccc(-c2ccccc2)cn1 | 2.231
NCc1ccc([S])cn1: NCc1ccc([S-])cn1 | 2.643
NCc1ccc([O])nc1: NCc1ccc([O-])nc1 | 2.725